Isomers of C14H27ClO3Si (calculated, gas phase, 298.15 K, ±1.2 kJ/mol):

isomer,ΔH relative to the lowest isomer listed (kJ/mol)
COC[Si@](C)(CC(C)(C)CCl)[C@H]1CC[C@@H]1C(=O)OC,0
COC[Si@](C)(CC(C)(C)CCl)[C@H]1CC[C@H]1C(=O)OC,7
COC[Si@](C)(CC(C)(C)CCl)[C@@H]1CC[C@H]1C(=O)OC,5
COC[Si@](C)(CC(C)(C)CCl)[C@@H]1CC[C@@H]1C(=O)OC,8